# Computed electron affinities of radicals (isolated molecules, 298.15 K, machine-learned potential, ±0.02 eV)

| radical | anion | electron affinity (eV) |
| --- | --- | --- |
| COC(=O)C=C(C)C([NH])=O | COC(=O)C=C(C)C([NH-])=O | 3.165 |